Calculated conformers (isolated molecules, atoms numbered as in the SMILES, hydrogens last, ±0.1 kcal/mol)

**O=C(N[C@@H]1OCNC[C@@H]1C(F)F)N1CC[C@@H]2OCCC[C@H]2C1**

conformer: shape | relative energy (kcal/mol)
1: O1-C2-N3-C4 -14°; C2-N3-C4-O5 -157°; C8-C9-C10-F11 64°; O1-C2-N13-C14 -158°; N3 on C4 equatorial; C10 on C9 axial; C15 on C16 equatorial; C22 on C21 equatorial | 0.00
2: O1-C2-N3-C4 -15°; C2-N3-C4-O5 -81°; C8-C9-C10-F11 178°; O1-C2-N13-C14 -165°; N3 on C4 equatorial; C10 on C9 axial; C15 on C16 equatorial; C22 on C21 equatorial | 0.77
3: O1-C2-N3-C4 -5°; C2-N3-C4-O5 -165°; C8-C9-C10-F11 160°; O1-C2-N13-C14 -151°; N3 on C4 equatorial; C10 on C9 axial; C15 on C16 equatorial; C22 on C21 equatorial | 3.36
4: O1-C2-N3-C4 -20°; C2-N3-C4-O5 -88°; C8-C9-C10-F11 172°; O1-C2-N13-C14 -163°; hydrogen bond N3-H···N7 2.25 Å | 5.55
5: O1-C2-N3-C4 -14°; C2-N3-C4-O5 -157°; C8-C9-C10-F11 53°; O1-C2-N13-C14 -158°; N3 on C4 equatorial; C10 on C9 axial; C15 on C16 equatorial; C22 on C21 equatorial | 5.84

**O=C(N[C@@H]1OCNC[C@@H]1C(F)F)N1CC[C@H]2OCCC[C@@H]2C1**

1: O1-C2-N3-C4 -14°; C2-N3-C4-O5 -162°; C8-C9-C10-F11 57°; O1-C2-N13-C14 -8° | 0.00
2: O1-C2-N3-C4 -12°; C2-N3-C4-O5 -159°; C8-C9-C10-F11 -55°; O1-C2-N13-C14 -178° | 0.28
3: O1-C2-N3-C4 -14°; C2-N3-C4-O5 -158°; C8-C9-C10-F11 -54°; O1-C2-N13-C14 -7° | 0.48
4: O1-C2-N3-C4 -7°; C2-N3-C4-O5 -161°; C8-C9-C10-F11 166°; O1-C2-N13-C14 -152° | 2.05
5: O1-C2-N3-C4 10°; C2-N3-C4-O5 -166°; C8-C9-C10-F11 -71°; O1-C2-N13-C14 161° | 2.08

**O=C(N[C@@H]1OCNC[C@H]1C(F)F)N1CC[C@@H]2OCCC[C@@H]2C1**

1: O1-C2-N3-C4 -17°; C2-N3-C4-O5 -162°; C8-C9-C10-F11 -174°; O1-C2-N13-C14 -7°; N3 on C4 axial; C10 on C9 axial; C15 on C16 equatorial; C22 on C21 axial | 0.00
2: O1-C2-N3-C4 2°; C2-N3-C4-O5 -94°; C8-C9-C10-F11 -171°; O1-C2-N13-C14 -6°; N3 on C4 axial; C10 on C9 axial; C15 on C16 equatorial; C22 on C21 axial | 0.20
3: O1-C2-N3-C4 -17°; C2-N3-C4-O5 -162°; C8-C9-C10-F11 -175°; O1-C2-N13-C14 -167°; N3 on C4 axial; C10 on C9 axial; C15 on C16 equatorial; C22 on C21 axial | 0.90
4: O1-C2-N3-C4 -13°; C2-N3-C4-O5 -80°; C8-C9-C10-F11 -173°; O1-C2-N13-C14 -6° | 1.41
5: O1-C2-N3-C4 -19°; C2-N3-C4-O5 -82°; C8-C9-C10-F11 -67°; O1-C2-N13-C14 -173°; N3 on C4 axial; C10 on C9 axial; C15 on C16 equatorial; C22 on C21 axial | 1.79

**N#C[C@@H]1CCN(C#N)C1**

1: differs in other angles | 0.00
2: differs in other angles | 0.15

**C[Si](C)(C)CC(=O)/C=C(/O)C=O**

1: C1-Si2-C5-C6 60°; Si2-C5-C6-O7 88°; C5-C6-C8-C9 -179°; C8-C9-O10-H25 180°; C8-C9-C11-O12 -179°; hydrogen bond O10-H···O12 1.98 Å | 0.00
2: C1-Si2-C5-C6 177°; Si2-C5-C6-O7 86°; C5-C6-C8-C9 -174°; C8-C9-O10-H25 -180°; C8-C9-C11-O12 -179°; hydrogen bond O10-H···O12 1.98 Å | 0.00
3: C1-Si2-C5-C6 65°; Si2-C5-C6-O7 89°; C5-C6-C8-C9 -175°; C8-C9-O10-H25 -179°; C8-C9-C11-O12 180°; hydrogen bond O10-H···O12 1.98 Å | 0.01
4: C1-Si2-C5-C6 -62°; Si2-C5-C6-O7 87°; C5-C6-C8-C9 175°; C8-C9-O10-H25 180°; C8-C9-C11-O12 180°; hydrogen bond O10-H···O12 1.98 Å | 0.02
5: C1-Si2-C5-C6 180°; Si2-C5-C6-O7 0°; C5-C6-C8-C9 -180°; C8-C9-O10-H25 180°; C8-C9-C11-O12 180°; hydrogen bond O10-H···O12 1.98 Å | 2.36

**C[Si](C)(C)CC(=O)/C=C(\O)C=O**

1: C1-Si2-C5-C6 -61°; Si2-C5-C6-O7 87°; C5-C6-C8-C9 178°; C8-C9-O10-H25 0°; C8-C9-C11-O12 1°; hydrogen bond O10-H···O7 1.67 Å | 0.00
2: C1-Si2-C5-C6 -64°; Si2-C5-C6-O7 -89°; C5-C6-C8-C9 -178°; C8-C9-O10-H25 0°; C8-C9-C11-O12 0°; hydrogen bond O10-H···O7 1.66 Å | 0.00
3: C1-Si2-C5-C6 68°; Si2-C5-C6-O7 -84°; C5-C6-C8-C9 -177°; C8-C9-O10-H25 0°; C8-C9-C11-O12 -1°; hydrogen bond O10-H···O7 1.67 Å | 0.05
4: C1-Si2-C5-C6 -180°; Si2-C5-C6-O7 88°; C5-C6-C8-C9 178°; C8-C9-O10-H25 0°; C8-C9-C11-O12 -180°; hydrogen bond O10-H···O7 1.70 Å | 1.23
5: C1-Si2-C5-C6 55°; Si2-C5-C6-O7 85°; C5-C6-C8-C9 177°; C8-C9-O10-H25 0°; C8-C9-C11-O12 179°; hydrogen bond O10-H···O7 1.70 Å | 1.26